**Calculated enthalpies of isomers of C9H12O2 (gas phase, 298.15 K, from a machine-learned potential, ±0.009 eV)**

{"isomer": "COC[C@@H]1C=C[C@H](C=O)C=C1", "relative_enthalpy_ev": 0.000}
{"isomer": "COC[C@@H]1C=C[C@@H](C=O)C=C1", "relative_enthalpy_ev": 0.009}